Bond lengths and angles of N#C[C@H](O)[C@H](O)CCCl (computed, isolated molecules, atoms numbered as in the SMILES, hydrogens last)

bond	length (Å)
N1#C2	1.156
C2-C3	1.482
C3-O4	1.402
C3-C5	1.526
C5-O6	1.421
C5-C7	1.521
C7-C8	1.513
C8-Cl9	1.794

angle	value (degrees)
N1-C2-C3	178.8
C2-C3-O4	111.2
C2-C3-C5	110.7
O4-C3-C5	110.9
C3-C5-O6	105.5
C3-C5-C7	112.9
O6-C5-C7	112.3
C5-C7-C8	113.0
C7-C8-Cl9	111.8